**Calculated reaction thermochemistry (isolated molecules, 298.15 K, machine-learned potential, ±0.02 eV)**

reaction: type; heat of reaction (eV)
C=CCC=NO = C#CCC=NO + [H][H]: reverse of the hydrogenation of the C#C bond to C=C; 1.768
CC(Br)(C=NO)CBr = C=C(C)C=NO + BrBr: reverse of the addition of bromine to the C=C bond; 1.026
CNO = C=NO + [H][H]: reverse of the hydrogenation of the C=N bond; 0.701
C=NO + CC(C)=O = CC(=O)C=NO + C: reverse of the exchange of groups with methane; -0.231
CC(CC=NO)=NO + O = CC(=O)CC=NO + NO: reverse of the oxime formation; 0.459
CC(C)(C)CNO = CC(C)(C)C=NO + [H][H]: reverse of the hydrogenation of the C=N bond; 0.567